Tautomers (calculated, gas phase, 298.15 K, ±0.4 to 1 kcal/mol):

tautomer A	tautomer B	ΔH (A to B) (kcal/mol)	ΔG (A to B) (kcal/mol)	B at equilibrium (%)
C=Cc1cc2c([nH]1)CC2	CC=C1C=C2CCC2=N1	3.8	4.1	<1
C=Cc1ccc(C(C)=O)nc1F	C=Cc1ccc(C(=C)O)nc1F	8.6	9.3	<1
C=Cc1ccc2[nH]c(OC(C)NN)c(OCC)c2c1	CC=c1ccc2c(c1)C(OCC)=C(OC(C)NN)N=2	17.9	17.7	<1
C=Cc1cccc(NC(=O)c2cn[nH]n2)c1	C=Cc1cccc(N=C(O)C2C=NN=N2)c1	43.1	43.1	<1
C=Cc1cccc(NC(=O)c2cn[nH]n2)c1	C=Cc1cccc(NC(O)=C2C=NN=N2)c1	27.9	28.1	<1
C=Cc1cccc(NC(=O)c2cn[nH]n2)c1	C=Cc1cccc(NC(=O)c2c[nH]nn2)c1	1.8	1.9	4
C=Cc1cccc(NC(=O)c2cn[nH]n2)c1	C=Cc1cccc(N=C(O)c2cn[nH]n2)c1	13.6	13.6	<1
C=Cc1cccc([Si](C)(CBr)CC=NO)c1NN	C=Cc1cccc([Si](C)(CBr)CCN=O)c1NN	20.1	19.9	<1
C=Cc1ccnc2nc[nH]c12	C=Cc1cc[nH]c2ncnc1-2	4.3	4.5	<1
C=Cc1ccnc2nc[nH]c12	CC=c1ccnc2c1=NC=N2	29.0	28.3	<1
C=Cc1ccnc2nc[nH]c12	C=Cc1ccnc2[nH]cnc12	-4.9	-4.7	>99
C=Cc1cn[nH]c1NCC	C=CC1C=NNC1=NCC	16.5	16.4	<1
C=Cc1cn[nH]c1NCC	C=CC1C=NN=C1NCC	15.2	15.0	<1
C=Cc1cn[nH]c1NCC	C=Cc1c[nH]nc1NCC	-2.6	-2.4	98
C=Cc1cn[nH]c1NCC	C=Cc1c[nH][nH]c1=NCC	17.0	17.5	<1
C=Cc1cnc(Br)nc1C(=O)Cc1nc2cnncc2[nH]1	C=CC1=CNC(Br)=NC1=C(O)C=C1N=c2cnncc2=N1	31.9	32.2	<1
C=Cc1cnc(Br)nc1C(=O)Cc1nc2cnncc2[nH]1	C=Cc1cnc(Br)nc1C(=O)C=C1Nc2cnncc2N1	0.8	0.9	18
C=Cc1cnc(Br)nc1C(=O)Cc1nc2cnncc2[nH]1	C=Cc1cnc(Br)nc1C(O)=Cc1nc2cnncc2[nH]1	-2.4	-2.1	97
C=Cc1cnc(Cc2ccc(C(N)=O)s2)cn1	C=Cc1cnc(Cc2ccc(C(=N)O)s2)cn1	11.3	11.7	<1
C=Cc1cnc(Cc2ccc(C(N)=O)s2)cn1	C=Cc1cnc(C=c2ccc(=C(N)O)s2)cn1	23.5	23.4	<1
C=Cc1cnc(Cc2ccc(C(N)=O)s2)cn1	C=Cc1cnc(C=C2C=CC(C(N)=O)S2)cn1	11.2	11.3	<1
C=Cc1cnc(Cc2ccc(C(N)=O)s2)cn1	C=CC1=CNC(=Cc2ccc(C(N)=O)s2)C=N1	11.5	11.4	<1
C=Cc1cnc(OCC)nc1C	C=CC1=CNC(OCC)=NC1=C	17.9	18.1	<1
C=Cc1cnc(OCC)nc1C	C=c1nc(OCC)ncc1=CC	20.9	21.6	<1
C=Cc1cnc(OCC)nc1C	C=CC1=CN=C(OCC)NC1=C	16.0	16.2	<1
C=Cc1cncc(OC2(C)c3occ(CC(C)=O)c3CC2C)c1	C=Cc1cncc(OC2(C)c3occ(C=C(C)O)c3CC2C)c1	11.0	11.5	<1
C=Cc1cncc(OC2(C)c3occ(CC(C)=O)c3CC2C)c1	C=Cc1cncc(OC2(C)c3occ(CC(=C)O)c3CC2C)c1	12.3	13.4	<1